Calculated reaction enthalpies from bond strengths (gas phase, 298.15 K, bond dissociation enthalpies in kJ/mol, ±1.9 kJ/mol):

CC#CC=C=CC + water (O) -> methanol (CO) + C=C=CC#CC: ΔH 69 kJ/mol
  broken: C-C in CC#CC=C=CC 312, O-H in water (O) 496
  formed: C-O in methanol (CO) 384, C-H in C=C=CC#CC 355